Geometry and vibrations of CP(C)CC(=O)/C=C/CC#N, C8H12NOP, computed (gas phase, Å, at the energy minimum)

Harmonic vibrations (cm^-1): 26, 40, 52, 100, 135, 179, 186, 205, 215, 225, 245, 257, 314, 355, 358, 420, 552, 620, 671, 688, 725, 727, 786, 837, 840, 870, 921, 926, 954, 967, 974, 1014, 1033, 1100, 1193, 1229, 1241, 1302, 1322, 1337, 1340, 1374, 1456, 1465, 1466, 1466, 1479, 1482, 1684, 1739, 2303, 3029, 3033, 3052, 3062, 3088, 3117, 3123, 3124, 3126, 3129, 3174, 3178
Zero-point energy: 482.3 kJ/mol
Entropy at 298.15 K (vibrations below 60 cm^-1 counted as 60): 480.5 J/(mol K)
Rotational constants (GHz): 1.650, 0.483, 0.420

23
CP(C)CC(=O)/C=C/CC#N
C 1.225 -0.091 -0.219
H 1.084 1.882 -1.063
N -2.695 -0.686 -3.226
C -1.219 -2.491 -2.038
H -1.069 0.305 1.278
C 0.106 -0.577 -1.079
O 1.912 -0.864 0.423
C 1.261 1.269 2.680
H 1.220 0.189 2.536
H -1.699 1.766 2.055
C 1.424 1.391 -0.151
H -1.860 -3.117 -1.415
H -0.498 0.154 -1.601
C -1.117 1.392 1.213
H 2.480 1.608 0.001
H 2.301 1.565 2.814
P 0.534 2.200 1.280
H -0.786 -3.150 -2.793
H -1.639 1.675 0.299
H 0.504 -2.575 -0.663
H 0.714 1.537 3.584
C -2.053 -1.496 -2.710
C -0.131 -1.883 -1.203